Geometry of COc1ccc(CO[SiH3])cc1, C8H12O2Si, computed (isolated molecules, Å, at the energy minimum):

23
COc1ccc(CO[SiH3])cc1 C8H12O2Si
O -0.6419 -3.0052 -0.5222
C 0.9308 2.4240 -0.6082
H -0.3484 -3.5292 1.4640
H -0.0889 2.9820 2.2730
H -0.6360 -4.8354 0.2949
H 1.1641 -1.8748 1.1789
C 0.7327 -1.2363 0.4242
H -0.7751 1.1095 -2.2515
H -1.4469 -1.2762 -2.1621
H 1.8147 0.4883 1.0898
C -0.7311 -0.8724 -1.4609
H 1.2467 2.7334 -1.6036
H -1.8469 1.8357 1.1184
C -0.3477 0.4525 -1.5052
C 1.1031 0.1092 0.3671
O -0.1787 3.2547 -0.2716
C -0.1931 -1.7243 -0.4900
C -0.1320 -3.8889 0.4570
H 1.7539 2.6132 0.0859
H -1.8814 4.2417 1.2422
H 0.9449 -4.0244 0.3430
Si -1.0188 3.0572 1.1238
C 0.5760 0.9657 -0.5869

Rotational constants (GHz): 2.241, 0.459, 0.446